# Calculated reaction energies (gas phase, 298.15 K, ±3 kJ/mol)

| reaction | type | heat of reaction (kJ/mol) |
| --- | --- | --- |
| CS(=O)CSC(=O)CN + C = CCN + CS(=O)CSC=O | exchange of groups with methane | 40.3 |
| CS(=O)CSC(=O)CN + ClCl = NCC(=O)SCS(=O)CCl + Cl | chlorination of a saturated carbon | -100.3 |
| CS(=O)CSC(=O)COC(F)(F)F + ClCl = CS(=O)CSC(=O)C(Cl)OC(F)(F)F + Cl | chlorination of a saturated carbon | -102.1 |
| CS(=O)CSC(=O)COC(F)(F)F + ClCl = O=C(COC(F)(F)F)SCS(=O)CCl + Cl | chlorination of a saturated carbon | -99.3 |
| CS(=O)CSC(=O)C[Si](C)(C)C + ClCl = CS(=O)CSC(=O)C[Si](C)(C)CCl + Cl | chlorination of a saturated carbon | -107.5 |
| CS(=O)CSC(=O)C[Si](C)(C)C + C = CC(=O)SCS(C)=O + C[Si](C)(C)C | exchange of groups with methane | 20.1 |
| CS(=O)CSC(=O)Cc1ccc(N)cc1 + O[N+](=O)[O-] = CS(=O)CSC(=O)Cc1ccc(N)c([N+](=O)[O-])c1 + O | nitration of the aromatic ring with nitric acid | -134.5 |
| CS(=O)CSC(=O)Cc1ccc(N)cc1 + ClCl = CS(=O)C(Cl)SC(=O)Cc1ccc(N)cc1 + Cl | chlorination of a saturated carbon | -105.9 |
| CSC(=O)CC#N + C = C#N + CCC(=O)SC | exchange of groups with methane | 18.6 |
| CSC(=O)CC#N + OO = CS(=O)C(=O)CC#N + O | oxidation of the sulfur atom with hydrogen peroxide | -171.3 |
| CSC(=O)CC(F)F + C = CCC(F)F + CSC=O | exchange of groups with methane | 30.1 |
| CSC(=O)CC(F)F + OO = CS(=O)C(=O)CC(F)F + O | oxidation of the sulfur atom with hydrogen peroxide | -169.3 |
| CSC(=O)CC1CC1 + [H][H] = CSC(=O)CC(C)C | opening of the three-membered ring with hydrogen | -160.9 |
| CSC(=O)CC1CC1 + OO = CS(=O)C(=O)CC1CC1 + O | oxidation of the sulfur atom with hydrogen peroxide | -174.5 |
| CSC(=O)CC1CO1 + OO = CS(=O)C(=O)CC1CO1 + O | oxidation of the sulfur atom with hydrogen peroxide | -172.1 |
| CSC(=O)CC1CO1 + ClCl = CSC(=O)CC1OC1Cl + Cl | chlorination of a saturated carbon | -127.6 |
| CSC(=O)CCCO = CSC(=O)CCC=O + [H][H] | loss of hydrogen from the alcohol | 72.4 |
| CSC(=O)CCCO + ClCl = O=C(CCCO)SCCl + Cl | chlorination of a saturated carbon | -102.7 |
| CSC(=O)CCF + ClCl = CSC(=O)CC(F)Cl + Cl | chlorination of a saturated carbon | -127.5 |
| CSC(=O)CCF + C = CCF + CSC(C)=O | exchange of groups with methane | 4.9 |
| CSC(=O)CCN + ClCl = NCCC(=O)SCCl + Cl | chlorination of a saturated carbon | -105.8 |
| CSC(=O)CCN + C = CCCN + CSC=O | exchange of groups with methane | 45.9 |
| CSC(=O)CCO + C = CCC(=O)SC + CO | exchange of groups with methane | 30.5 |
| CSC(=O)CCO + C = CCCO + CSC=O | exchange of groups with methane | 49.0 |